## Conformers, computed (isolated molecules, atoms numbered as in the SMILES, hydrogens last, ±0.4 kJ/mol)

### CO/C=C\C=C=O

conformer: shape, energy above the lowest (kJ/mol)
- 1: C1-O2-C3-C4 165°; C3-C4-C5-C6 1°, 0.0
- 2: C1-O2-C3-C4 171°; C3-C4-C5-C6 -179°, 1.5
- 3: C1-O2-C3-C4 -1°; C3-C4-C5-C6 -180°, 18.1
- 4: C1-O2-C3-C4 25°; C3-C4-C5-C6 50°, 22.7

### COc1ccc(/C=C/C=C=O)cc1

- 1: C1-O2-C3-C4 -180°; C5-C6-C7-C8 1°; C7-C8-C9-C10 180°, 0.0
- 2: C1-O2-C3-C4 1°; C5-C6-C7-C8 -9°; C7-C8-C9-C10 180°, 0.8
- 3: C1-O2-C3-C4 -179°; C5-C6-C7-C8 12°; C7-C8-C9-C10 13°, 6.5
- 4: C1-O2-C3-C4 -1°; C5-C6-C7-C8 20°; C7-C8-C9-C10 20°, 7.4

### COc1ccc(/C=C\C=C=O)cc1

- 1: C1-O2-C3-C4 1°; C5-C6-C7-C8 141°; C7-C8-C9-C10 177°, 0.0
- 2: C1-O2-C3-C4 1°; C5-C6-C7-C8 -56°; C7-C8-C9-C10 -11°, 6.8
- 3: C1-O2-C3-C4 -179°; C5-C6-C7-C8 106°; C7-C8-C9-C10 -5°, 7.2
- 4: C1-O2-C3-C4 178°; C5-C6-C7-C8 -86°; C7-C8-C9-C10 -2°, 7.4
- 5: C1-O2-C3-C4 -179°; C5-C6-C7-C8 72°; C7-C8-C9-C10 8°, 7.6

### CP(C)/C=C\C=C=O

- 1: C1-P2-C4-C5 -130°; C4-C5-C6-C7 -179°, 0.0
- 2: C1-P2-C4-C5 130°; C4-C5-C6-C7 -1°, 7.6
- 3: C1-P2-C4-C5 52°; C4-C5-C6-C7 -180°, 20.7

### CS(=O)(=O)/C=C/C=C=O

- 1: C1-S2-C5-C6 112°; C5-C6-C7-C8 -179°, 0.0
- 2: C1-S2-C5-C6 113°; C5-C6-C7-C8 -1°, 6.0

### CS(=O)(=O)/C=C\C=C=O

- 1: C1-S2-C5-C6 103°; C5-C6-C7-C8 -179°, 0.0
- 2: C1-S2-C5-C6 98°; C5-C6-C7-C8 -178°, 0.0
- 3: C1-S2-C5-C6 105°; C5-C6-C7-C8 5°, 6.3